Tautomers (computed, gas phase, 298.15 K, machine-learned potential, ±0.02 eV)

tautomer A	tautomer B	ΔH (A to B) (eV)	ΔG (A to B) (eV)
Sc1ccc(-c2ccccc2)nc1	S=C1C=CC(c2ccccc2)=NC1	1.071	1.086